**Heart of single atoms of H, O and Si, Si10H4O5, calculated**

Start (Å):
Si (0.01, 1.50, -0.13); Si (1.83, 3.50, -0.04); O (3.36, 3.40, 0.02); Si (4.49, 2.49, -0.15); O (4.85, 1.11, -0.03); H (4.37, -0.15, 0.04); H (3.31, -1.46, -0.02); H (2.35, -2.32, 0.06); O (1.35, -3.45, -0.05); H (0.36, -4.51, 0.06); O (-1.20, -3.38, 0.00); Si (-2.31, -2.34, 0.09); O (-3.40, -1.40, 0.00); Si (-4.45, -0.17, 0.04); Si (-4.85, 1.20, -0.04); Si (-4.46, 2.51, 0.07); Si (-3.34, 3.42, 0.01); Si (-1.96, 3.50, 0.01); Si (-0.50, 2.77, -0.05)

Relaxed: Si10HO4, H2 and HO
Energy released: 2193 kcal/mol, ±2%

Heated to 2200 K, 1.5 ps at each temperature: Si10H2O5 and H2

---

**House of single atoms of Br and K, K8Br8**

Start (Å):
K (-6.94, 0.06, -0.06); Br (-3.62, -0.05, 0.01); Br (-0.38, 0.05, 0.02); K (2.84, 0.08, -0.02); Br (5.99, 0.05, -0.00); K (6.86, 2.37, 0.09); Br (6.89, 5.59, 0.08); K (6.87, 8.75, 0.06); K (4.86, 11.20, -0.01); Br (2.52, 13.47, -0.05); Br (0.42, 15.76, -0.07); K (-2.07, 14.10, -0.14); K (-4.30, 11.82, -0.08); Br (-6.55, 9.58, -0.13); K (-6.93, 6.45, 0.04); Br (-6.82, 3.27, 0.16)

Relaxed: K8Br8
Energy released: 1216 kJ/mol, ±2%

---

**Ladder of single atoms of C, Cl and Mg, C6Cl6Mg5**

Start (Å):
Mg (0.04, 0.02, 0.02); Cl (-0.03, 1.94, 0.06); C (0.02, 3.65, 0.12); Mg (0.01, 5.42, 0.04); C (-0.05, 7.37, 0.05); Cl (0.10, 9.17, -0.06); Cl (-0.03, 11.02, 0.04); Cl (3.79, -0.05, -0.02); Mg (3.78, 1.73, 0.05); C (3.77, 3.55, -0.01); Cl (3.94, 5.38, 0.02); C (3.91, 7.22, -0.08); C (3.75, 9.03, 0.09); Cl (3.86, 10.84, -0.03); Mg (1.97, 1.93, -0.04); Mg (1.93, 5.62, -0.11); C (1.88, 9.24, 0.04)

Relaxed: C6Cl6Mg5
Energy released: 41.3 eV, ±2%

Heated to 2200 K, 1.5 ps at each temperature: C6Cl6Mg3 and 2 Mg

---

**Ladder of single atoms of Ca and F, Ca9F8**

Start (Å):
Ca -0.04 -0.04 -0.05
Ca -0.01 2.00 -0.05
Ca 0.03 3.95 0.06
Ca -0.00 6.11 -0.09
Ca -0.11 7.99 -0.01
Ca 0.05 10.10 0.02
Ca -0.07 12.21 0.10
F 4.24 0.10 -0.01
F 4.24 2.14 -0.07
F 4.21 4.13 0.00
F 4.23 6.10 0.01
F 4.33 8.13 -0.06
F 4.31 10.20 -0.03
F 4.24 12.22 0.03
Ca 2.16 2.38 0.05
F 2.06 6.41 0.02
Ca 2.12 10.39 -0.08

Relaxed: Ca5F5 and Ca4F3
Energy released: 6229 kJ/mol, ±2%

Relaxed positions (Å):
Ca (1.92, -4.51, -0.33); Ca (0.16, -1.32, -0.33); Ca (1.61, 2.34, -0.27); Ca (1.18, 6.07, -0.21); Ca (1.41, 9.43, 0.01); Ca (-0.48, 13.03, 0.18); Ca (1.67, 15.86, -0.01); F (2.19, -2.29, -0.29); F (5.62, -1.75, -0.08); F (3.47, 1.31, -0.22); F (1.42, 7.82, -1.43); F (3.26, 10.54, 0.39); F (3.41, 14.57, -0.25); F (1.26, 13.91, 1.21); Ca (3.88, -0.80, -0.19); F (1.09, 7.67, 1.22); Ca (2.92, 12.64, 0.48)

Heated to 2200 K, 1.5 ps at each temperature: Ca8F8 and Ca

---

**Table of single atoms of C and H, C11H10**

Start (Å):
C (-0.97, -1.33, -0.05); H (-0.16, -1.28, -0.13); C (0.74, -1.40, -0.11); H (1.77, -1.40, 0.05); C (1.93, -0.56, 0.02); H (1.93, 0.39, 0.02); C (1.93, 1.40, 0.01); H (1.06, 1.31, 0.08); C (-0.02, 1.28, -0.06); H (-0.83, 1.34, 0.09); C (-1.78, 1.28, -0.01); H (-1.97, 0.52, -0.01); C (-2.01, -0.42, 0.05); H (-1.99, -1.34, -0.99); C (-1.84, -1.33, -1.94); H (-1.98, 1.33, -1.05); C (-2.06, 1.22, -1.94); H (1.95, -1.22, -1.02); C (1.97, -1.18, -2.05); H (1.95, 1.36, -0.95); C (2.03, 1.33, -1.98)

Relaxed: C3H4, C4H2 and 2 C2H2
Energy released: 82.0 eV, ±2%

---

**Tree of single atoms of S and Zn, Zn6S6**

Start (Å):
Zn 0.03 -0.03 0.10
S -0.13 2.26 0.02
S -0.07 4.54 -0.02
Zn -0.05 6.93 -0.12
S 0.07 9.09 -0.00
Zn -0.06 11.44 -0.00
S -4.99 4.91 -0.01
S -2.38 4.07 0.06
Zn 2.50 4.12 -0.21
Zn 5.00 4.91 0.13
S -3.21 9.01 0.02
Zn 3.22 8.94 0.05

Relaxed: Zn6S6
Energy released: 15.2 eV, ±2%

Heated to 2200 K, 1.5 ps at each temperature: Zn5S6 and Zn